## Geometry (calculated, isolated molecules, Å, at the energy minimum)

32
C13H15F3S
C 0.95 -0.35 -0.04
H -4.22 -0.28 -0.61
C -2.23 0.56 -0.55
F 3.14 -3.16 0.85
H 0.21 2.98 -0.10
H 3.79 -1.17 1.67
F 2.09 -2.95 -1.00
H -2.20 -1.56 -0.76
C -0.08 1.96 -0.37
H -3.73 0.30 0.98
C -1.57 -0.79 -0.31
H 1.06 -1.24 -2.86
C 3.01 0.82 1.49
S -0.07 -0.58 -2.62
H -2.22 0.76 -1.63
C -0.15 -1.01 -0.84
H 1.99 2.66 1.12
C 3.01 -0.55 1.27
H -2.09 2.63 -0.03
C 1.99 -1.13 0.51
C 1.99 1.59 0.95
H -0.08 1.91 -1.46
C -3.68 0.50 -0.09
C 0.97 1.03 0.19
H -4.19 1.45 -0.28
C 2.06 -2.62 0.30
F 1.00 -3.25 0.83
C -1.50 1.72 0.14
H 3.79 1.27 2.08
H -1.49 1.55 1.22
H -0.01 -2.09 -0.82
H -1.55 -0.99 0.77
SMILES: C[C@H]1CCc2cccc(C(F)(F)F)c2[C@H](S)C1

22
C10H12
C 0.10 -1.74 -1.00
C -0.57 1.16 1.24
C 1.31 -0.82 -1.25
H -2.52 -1.03 -0.20
C -1.94 -1.58 0.55
H 2.24 1.93 -1.34
H 1.49 -0.65 -2.31
H -0.67 -1.54 -1.76
H 2.22 -1.26 -0.83
H 1.35 3.72 0.11
C -0.46 -1.31 0.37
H 0.34 -2.80 -1.04
H 0.09 -1.83 1.16
H -0.43 3.24 1.75
H -1.35 0.95 1.96
C -0.07 0.15 0.42
C 1.46 1.71 -0.62
H -2.29 -1.27 1.54
C 0.96 2.72 0.20
C 0.94 0.43 -0.50
C -0.05 2.45 1.12
H -2.16 -2.64 0.44
SMILES: C[C@H]1CCc2ccccc21

45
C19H22N4
H -1.89 1.96 0.39
H 2.01 1.47 -2.67
H -0.24 -0.54 -2.29
C 1.15 1.26 -6.61
H -0.99 -0.25 -0.11
H 1.99 0.35 -0.37
C -0.43 1.77 1.98
C 0.99 0.08 -0.67
C 0.16 0.38 1.67
H 1.08 2.03 -7.37
C 0.80 -0.21 -2.13
H 0.20 2.50 1.47
C -1.21 1.04 4.26
H -2.26 1.33 4.14
H 0.28 1.77 -2.84
H 2.16 -2.47 -4.21
N 1.30 0.02 -7.05
C 1.32 -0.64 -4.86
C 1.15 0.69 -4.44
C -0.33 2.02 3.48
H -1.79 -3.53 4.86
H -2.50 1.12 1.81
H 1.23 0.44 1.88
C 1.06 1.03 -2.98
N 1.75 -1.25 -2.56
C 0.00 0.03 0.22
C -1.41 -2.75 4.22
H -0.99 1.10 5.32
H -2.28 2.87 1.84
H -0.69 -4.09 2.71
N 1.06 1.66 -5.33
C -1.86 1.94 1.48
C -0.43 -0.70 2.58
N 1.39 -0.95 -6.15
H -2.00 -1.17 5.54
H 0.17 -2.29 1.27
C -0.79 -3.06 3.02
H 0.44 -2.29 -3.88
C -1.04 -0.38 3.80
H 1.75 -2.00 -1.89
H 0.71 1.89 3.80
H -0.61 3.04 3.72
C 1.40 -1.77 -3.87
C -1.53 -1.42 4.60
C -0.31 -2.04 2.21
SMILES: C[C@H]1CCc2ccccc2[C@H]1/C=C/[C@H]1Cc2ncnnc2CN1

45
C19H22N4
H 1.32 -2.20 0.06
H -3.63 0.30 -1.93
C -3.06 0.49 0.12
N 2.27 -2.14 3.91
H -0.18 5.31 -1.69
C -1.51 0.09 -1.80
C -0.18 2.06 -2.60
H 1.19 -0.11 2.27
H 0.32 1.37 -3.27
H -1.52 -0.22 -2.85
C -0.46 -0.74 -1.11
H -3.06 -2.16 -2.13
H 2.91 -0.47 -0.83
H -4.31 -1.81 -0.93
C -2.92 -0.18 -1.24
H -3.92 2.37 -0.45
C 0.19 3.39 -2.59
C 0.47 -0.28 -0.27
H -2.66 -2.17 -0.41
C 3.82 -1.67 0.54
H 0.34 -1.66 2.22
C 1.26 -1.15 1.93
H -4.01 0.21 0.58
H 4.81 -1.26 0.41
C -1.46 3.80 -0.89
H 0.97 3.75 -3.24
C -1.19 1.57 -1.77
H -0.50 -1.80 -1.31
C 2.41 -1.79 2.64
H 3.27 -3.01 5.50
C -0.46 4.27 -1.72
C 1.46 -1.17 0.42
H -2.27 0.12 0.78
C 3.63 -2.03 1.99
C -3.25 -1.67 -1.18
H 3.76 -2.60 -0.05
C -1.85 2.45 -0.90
N 4.51 -2.97 3.88
H -2.89 2.47 0.96
C -2.98 2.00 -0.02
C 3.35 -2.71 4.47
H -1.97 4.48 -0.22
N 2.82 -0.69 0.15
H 0.55 0.78 -0.05
N 4.65 -2.62 2.60
SMILES: C[C@H]1CCc2ccccc2[C@H]1/C=C/[C@@H]1Cc2ncnnc2CN1

45
C19H22N4
C 0.79 -2.46 1.33
H -0.83 -0.78 2.64
N -4.15 0.07 -1.38
H 0.28 2.46 -1.96
C 0.18 -0.38 2.60
H 2.85 -2.96 -1.31
N -0.24 -0.21 -2.47
C -0.47 0.55 -1.24
H -0.22 1.60 3.35
H 2.67 3.51 2.01
C 1.81 -0.38 0.66
H 2.25 1.19 2.91
C -1.92 1.04 -1.28
C 0.47 1.72 -1.19
H -0.53 -2.15 -1.64
C 0.95 -1.08 1.51
C 1.49 1.94 -0.36
C -4.91 -0.98 -1.71
H 0.76 -0.37 -2.57
C 0.17 1.13 2.44
H 0.11 -2.99 1.98
N -4.51 -2.13 -2.23
C 2.49 -1.08 -0.35
H -0.49 1.43 1.62
H -2.22 1.48 -0.33
H 1.46 3.46 3.30
C 1.58 1.64 2.16
C 1.67 3.15 2.28
H -5.98 -0.89 -1.54
C 1.46 -3.14 0.32
H -2.02 1.81 -2.04
H 0.64 -0.63 3.57
H 1.31 -4.20 0.20
H 3.13 1.26 0.75
C -2.38 -1.28 -2.17
H -0.35 -0.08 -0.36
H 3.16 -0.53 -1.00
C 2.32 -2.44 -0.52
H 2.03 2.87 -0.51
C -0.92 -1.50 -2.43
H 0.95 3.64 1.62
H -0.81 -2.01 -3.38
N -3.20 -2.28 -2.46
C -2.86 -0.08 -1.61
C 2.04 1.11 0.79
SMILES: C[C@H]1CCc2ccccc2[C@H]1/C=C\[C@H]1Cc2ncnnc2CN1